## Calculated effects of one substituent (isolated molecules, 298.15 K, machine-learned potential, ±2 kJ/mol)

### Bond dissociation enthalpy

substituent: molecule; product; bond dissociation enthalpy (kJ/mol)
- amino: NNC(=S)NC(F)(F)F; N[N]C(=S)NC(F)(F)F + [H]; 327
- methoxy: CONC(=S)NC(F)(F)F; CO[N]C(=S)NC(F)(F)F + [H]; 338
- nitro: O=[N+]([O-])NC(=S)NC(F)(F)F; O=[N+]([O-])[N]C(=S)NC(F)(F)F + [H]; 369
- 4-chlorophenyl: FC(F)(F)NC(=S)Nc1ccc(Cl)cc1; FC(F)(F)NC(=S)[N]c1ccc(Cl)cc1 + [H]; 374
- trifluoromethyl: FC(F)(F)NC(=S)NC(F)(F)F; FC(F)(F)[N]C(=S)NC(F)(F)F + [H]; 391
- cyclopropyl: FC(F)(F)NC(=S)NC1CC1; FC(F)(F)NC(=S)[N]C1CC1 + [H]; 392
- H: NC(=S)NC(F)(F)F; [NH]C(=S)NC(F)(F)F + [H]; 410

- methoxycarbonyl: COC(=O)CNS(=O)(=O)CN(C)C; COC(=O)C[NH] + CN(C)C[S](=O)=O; 270
- ethynyl: C#CCNS(=O)(=O)CN(C)C; C#CC[NH] + CN(C)C[S](=O)=O; 274
- carboxy: CN(C)CS(=O)(=O)NCC(=O)O; CN(C)C[S](=O)=O + [NH]CC(=O)O; 274
- mercapto: CN(C)CS(=O)(=O)NCS; CN(C)C[S](=O)=O + [NH]CS; 275
- chloro: CN(C)CS(=O)(=O)NCCl; CN(C)C[S](=O)=O + [NH]CCl; 275
- methylthio: CSCNS(=O)(=O)CN(C)C; CSC[NH] + CN(C)C[S](=O)=O; 276
- H: CNS(=O)(=O)CN(C)C; C[NH] + CN(C)C[S](=O)=O; 276
- methyl: CCNS(=O)(=O)CN(C)C; CC[NH] + CN(C)C[S](=O)=O; 276
- ethyl: CCCNS(=O)(=O)CN(C)C; CCC[NH] + CN(C)C[S](=O)=O; 276
- isopropyl: CC(C)CNS(=O)(=O)CN(C)C; CC(C)C[NH] + CN(C)C[S](=O)=O; 276
- bromo: CN(C)CS(=O)(=O)NCBr; CN(C)C[S](=O)=O + [NH]CBr; 277
- tert-butyl: CN(C)CS(=O)(=O)NCC(C)(C)C; CN(C)C[S](=O)=O + CC(C)(C)C[NH]; 277
- carbamoyl: CN(C)CS(=O)(=O)NCC(N)=O; CN(C)C[S](=O)=O + [NH]CC(N)=O; 278
- amino: CN(C)CS(=O)(=O)NCN; CN(C)C[S](=O)=O + [NH]CN; 278
- trifluoromethyl: CN(C)CS(=O)(=O)NCC(F)(F)F; CN(C)C[S](=O)=O + [NH]CC(F)(F)F; 278
- vinyl: C=CCNS(=O)(=O)CN(C)C; C=CC[NH] + CN(C)C[S](=O)=O; 278
- cyclopropyl: CN(C)CS(=O)(=O)NCC1CC1; CN(C)C[S](=O)=O + [NH]CC1CC1; 278
- aminomethyl: CN(C)CS(=O)(=O)NCCN; CN(C)C[S](=O)=O + [NH]CCN; 279
- methylsulfonyl: CN(C)CS(=O)(=O)NCS(C)(=O)=O; CN(C)C[S](=O)=O + CS(=O)(=O)C[NH]; 280
- phenyl: CN(C)CS(=O)(=O)NCc1ccccc1; CN(C)C[S](=O)=O + [NH]Cc1ccccc1; 280
- benzyl: CN(C)CS(=O)(=O)NCCc1ccccc1; CN(C)C[S](=O)=O + [NH]CCc1ccccc1; 281
- formyl: CN(C)CS(=O)(=O)NCC=O; CN(C)C[S](=O)=O + [NH]CC=O; 282
- cyano: CN(C)CS(=O)(=O)NCC#N; CN(C)C[S](=O)=O + N#CC[NH]; 282
- fluoro: CN(C)CS(=O)(=O)NCF; CN(C)C[S](=O)=O + [NH]CF; 282
- nitro: CN(C)CS(=O)(=O)NC[N+](=O)[O-]; CN(C)C[S](=O)=O + [NH]C[N+](=O)[O-]; 282
- hydroxymethyl: CN(C)CS(=O)(=O)NCCO; CN(C)C[S](=O)=O + [NH]CCO; 283
- methoxy: COCNS(=O)(=O)CN(C)C; COC[NH] + CN(C)C[S](=O)=O; 284
- acetoxy: CC(=O)OCNS(=O)(=O)CN(C)C; CC(=O)OC[NH] + CN(C)C[S](=O)=O; 285
- dimethylamino: CN(C)CNS(=O)(=O)CN(C)C; CN(C)C[NH] + CN(C)C[S](=O)=O; 285
- acetyl: CC(=O)CNS(=O)(=O)CN(C)C; CC(=O)C[NH] + CN(C)C[S](=O)=O; 287
- acetamido: CC(=O)NCNS(=O)(=O)CN(C)C; CC(=O)NC[NH] + CN(C)C[S](=O)=O; 289
- hydroxy: CN(C)CS(=O)(=O)NCO; CN(C)C[S](=O)=O + [NH]CO; 294

### Oxidation of the sulfur atom with hydrogen peroxide with OO

substituent: molecule; product; reaction enthalpy (kJ/mol)
- 4-(trifluoromethyl)phenyl: N#CCCC(=O)SCc1ccc(C(F)(F)F)cc1; N#CCCC(=O)S(=O)Cc1ccc(C(F)(F)F)cc1 + O; -185
- acetyl: CC(=O)CSC(=O)CCC#N; CC(=O)CS(=O)C(=O)CCC#N + O; -177
- cyclobutyl: N#CCCC(=O)SCC1CCC1; N#CCCC(=O)S(=O)CC1CCC1 + O; -174
- fluoromethyl: N#CCCC(=O)SCCF; N#CCCC(=O)S(=O)CCF + O; -173
- carbamoyl: N#CCCC(=O)SCC(N)=O; N#CCCC(=O)S(=O)CC(N)=O + O; -172
- H: CSC(=O)CCC#N; CS(=O)C(=O)CCC#N + O; -170
- carboxy: N#CCCC(=O)SCC(=O)O; N#CCCC(=O)S(=O)CC(=O)O + O; -169